One bond to hydrogen stretched or pressed: calculated positions (Å) and forces (eV/Å, ±0.009); atoms in the order of the SMILES, hydrogens last

molecule                      bond    relaxed length (Å)  length (Å)  force on H, away from its neighbour (eV/Å)  energy above the relaxed shape (eV)
Nc1ccc(CC(=O)O/N=C\C2CC2)cc1  N1–H18  1.005               0.885       8.244                                       0.437
C[S@@](=O)[C@@H](CO)CB(O)O    C1–H12  1.087               1.196       -2.698                                      0.162

Nc1ccc(CC(=O)O/N=C\C2CC2)cc1

atom  x (Å)   y (Å)   z (Å)   Fx (eV/Å)  Fy (eV/Å)  Fz (eV/Å)
N1    -0.848  -0.278  3.843   6.692      4.379      0.080
C2    -0.571  0.392   2.650   0.086      0.083      0.063
C3    0.726   0.808   2.351   0.020      0.033      -0.035
C4    0.985   1.537   1.197   -0.004     -0.021     0.014
C5    -0.037  1.873   0.314   -0.032     -0.009     0.002
C6    0.255   2.582   -0.986  -0.009     0.029      -0.037
C7    0.245   1.551   -2.090  0.004      0.015      0.032
O8    -0.707  1.251   -2.755  -0.019     -0.005     -0.015
O9    1.451   0.939   -2.139  0.013      -0.013     0.004
N10   1.520   -0.130  -3.106  -0.010     -0.025     -0.007
C11   1.058   -1.213  -2.611  0.013      0.038      0.014
C12   0.472   -1.459  -1.293  0.001      0.010      0.008
C13   0.566   -2.863  -0.738  -0.003     0.004      0.024
C14   -0.744  -2.359  -1.240  -0.018     0.016      0.040
C15   -1.333  1.451   0.613   0.028      -0.021     0.028
C16   -1.600  0.724   1.765   -0.032     -0.012     -0.011
H17   -0.067  -0.783  4.227   0.083      0.120      0.011
H18   -1.575  -0.782  3.822   -6.859     -4.574     -0.142
H19   1.534   0.568   3.030   -0.001     -0.001     0.004
H20   2.000   1.839   0.977   0.015      0.004      0.000
H21   1.227   3.071   -0.943  -0.003     0.000      0.003
H22   -0.513  3.318   -1.216  0.014      -0.023     0.010
H23   1.121   -2.049  -3.302  0.001      -0.010     -0.019
H24   0.507   -0.650  -0.581  -0.001     -0.012     -0.008
H25   1.088   -3.597  -1.332  0.005      -0.006     -0.007
H26   0.712   -2.947  0.328   -0.003     -0.001     -0.014
H27   -1.113  -2.745  -2.177  -0.004     -0.005     -0.022
H28   -1.503  -2.086  -0.523  0.019      -0.003     -0.014
H29   -2.139  1.684   -0.070  -0.004     0.002      -0.003
H30   -2.615  0.417   1.987   0.006      0.010      -0.003

C[S@@](=O)[C@@H](CO)CB(O)O

atom  x (Å)   y (Å)   z (Å)   Fx (eV/Å)  Fy (eV/Å)  Fz (eV/Å)
C1    -1.803  0.201   -1.612  -1.581     -1.585     0.949
S2    -0.158  -0.477  -1.401  -0.077     -0.073     0.031
O3    0.802   0.598   -1.801  -0.010     0.022      0.001
C4    -0.140  -0.481  0.443   0.017      0.030      -0.005
C5    -0.344  -1.898  0.922   0.023      0.018      0.000
O6    -1.626  -2.319  0.472   -0.016     -0.008     0.001
C7    1.187   0.136   0.854   -0.026     -0.013     -0.002
B8    1.331   1.622   0.316   -0.035     -0.008     0.021
O9    2.511   2.211   -0.041  0.014      0.025      -0.006
O10   0.236   2.432   0.472   0.014      -0.009     -0.008
H11   -1.828  1.173   -1.125  -0.060     -0.015     0.060
H12   -2.583  -0.562  -1.123  1.768      1.719      -1.096
H13   -1.977  0.302   -2.681  -0.054     -0.058     0.044
H14   -0.965  0.144   0.785   0.002      -0.005     0.000
H15   -0.285  -1.923  2.013   -0.001     -0.006     0.002
H16   0.442   -2.542  0.516   -0.001     -0.004     -0.001
H17   -1.726  -3.254  0.650   -0.001     -0.019     0.009
H18   1.221   0.164   1.948   0.001      0.007      0.000
H19   2.016   -0.494  0.525   0.019      -0.010     -0.002
H20   3.199   1.578   -0.242  0.006      -0.011     -0.001
H21   0.421   3.317   0.153   -0.002     0.002      0.001